## Bond lengths and angles (calculated, isolated molecules, atoms numbered as in the SMILES, hydrogens last)

### O=C(c1ccncn1)[C@@H]1CCCS[C@@H](OC(F)(F)F)CC1

{"bond": "O1=C2", "length_angstrom": 1.214}
{"bond": "C2-C3", "length_angstrom": 1.510}
{"bond": "C3:C4", "length_angstrom": 1.389}
{"bond": "C4:C5", "length_angstrom": 1.386}
{"bond": "C5:N6", "length_angstrom": 1.335}
{"bond": "N6:C7", "length_angstrom": 1.332}
{"bond": "C7:N8", "length_angstrom": 1.333}
{"bond": "C2-C9", "length_angstrom": 1.511}
{"bond": "C9-C10", "length_angstrom": 1.532}
{"bond": "C10-C11", "length_angstrom": 1.536}
{"bond": "C11-C12", "length_angstrom": 1.527}
{"bond": "C12-S13", "length_angstrom": 1.810}
{"bond": "S13-C14", "length_angstrom": 1.816}
{"bond": "C14-O15", "length_angstrom": 1.441}
{"bond": "O15-C16", "length_angstrom": 1.339}
{"bond": "C16-F17", "length_angstrom": 1.340}
{"bond": "C16-F18", "length_angstrom": 1.336}
{"bond": "C16-F19", "length_angstrom": 1.320}
{"bond": "C14-C20", "length_angstrom": 1.518}
{"bond": "C20-C21", "length_angstrom": 1.524}
{"bond": "N8:C3", "length_angstrom": 1.336}
{"bond": "C21-C9", "length_angstrom": 1.542}
{"bond": "C4-H22", "length_angstrom": 1.079}
{"bond": "C5-H23", "length_angstrom": 1.082}
{"bond": "C7-H24", "length_angstrom": 1.082}
{"bond": "C9-H25", "length_angstrom": 1.091}
{"bond": "C10-H26", "length_angstrom": 1.091}
{"bond": "C10-H27", "length_angstrom": 1.089}
{"bond": "C11-H28", "length_angstrom": 1.092}
{"bond": "C11-H29", "length_angstrom": 1.092}
{"bond": "C12-H30", "length_angstrom": 1.090}
{"bond": "C12-H31", "length_angstrom": 1.092}
{"bond": "C14-H32", "length_angstrom": 1.087}
{"bond": "C20-H33", "length_angstrom": 1.093}
{"bond": "C20-H34", "length_angstrom": 1.091}
{"bond": "C21-H35", "length_angstrom": 1.090}
{"bond": "C21-H36", "length_angstrom": 1.090}

{"angle": "O1-C2-C3", "value_degrees": 118.7}
{"angle": "O1-C2-C9", "value_degrees": 123.0}
{"angle": "C3-C2-C9", "value_degrees": 118.2}
{"angle": "C2-C3-C4", "value_degrees": 119.6}
{"angle": "C2-C3-N8", "value_degrees": 118.3}
{"angle": "C4-C3-N8", "value_degrees": 122.1}
{"angle": "C3-C4-C5", "value_degrees": 116.6}
{"angle": "C4-C5-N6", "value_degrees": 122.4}
{"angle": "C5-N6-C7", "value_degrees": 115.9}
{"angle": "N6-C7-N8", "value_degrees": 127.0}
{"angle": "C7-N8-C3", "value_degrees": 116.0}
{"angle": "C2-C9-C10", "value_degrees": 110.0}
{"angle": "C2-C9-C21", "value_degrees": 107.9}
{"angle": "C10-C9-C21", "value_degrees": 117.4}

### O=C(c1ccncn1)N(B(O)O)c1ncncn1

{"bond": "O1=C2", "length_angstrom": 1.214}
{"bond": "C2-C3", "length_angstrom": 1.505}
{"bond": "C3:C4", "length_angstrom": 1.385}
{"bond": "C4:C5", "length_angstrom": 1.387}
{"bond": "C5:N6", "length_angstrom": 1.335}
{"bond": "N6:C7", "length_angstrom": 1.333}
{"bond": "C7:N8", "length_angstrom": 1.332}
{"bond": "C2-N9", "length_angstrom": 1.398}
{"bond": "N9-B10", "length_angstrom": 1.509}
{"bond": "B10-O11", "length_angstrom": 1.344}
{"bond": "B10-O12", "length_angstrom": 1.343}
{"bond": "N9-C13", "length_angstrom": 1.390}
{"bond": "C13:N14", "length_angstrom": 1.334}
{"bond": "N14:C15", "length_angstrom": 1.330}
{"bond": "C15:N16", "length_angstrom": 1.328}
{"bond": "N16:C17", "length_angstrom": 1.334}
{"bond": "C17:N18", "length_angstrom": 1.326}
{"bond": "N8:C3", "length_angstrom": 1.333}
{"bond": "N18:C13", "length_angstrom": 1.337}
{"bond": "C4-H19", "length_angstrom": 1.079}
{"bond": "C5-H20", "length_angstrom": 1.082}
{"bond": "C7-H21", "length_angstrom": 1.081}
{"bond": "O11-H22", "length_angstrom": 0.965}
{"bond": "O12-H23", "length_angstrom": 0.968}
{"bond": "C15-H24", "length_angstrom": 1.082}
{"bond": "C17-H25", "length_angstrom": 1.082}

{"angle": "O1-C2-C3", "value_degrees": 118.8}
{"angle": "O1-C2-N9", "value_degrees": 122.7}
{"angle": "C3-C2-N9", "value_degrees": 118.1}
{"angle": "C2-C3-C4", "value_degrees": 119.3}
{"angle": "C2-C3-N8", "value_degrees": 117.8}
{"angle": "C4-C3-N8", "value_degrees": 122.7}
{"angle": "C3-C4-C5", "value_degrees": 116.2}
{"angle": "C4-C5-N6", "value_degrees": 122.5}
{"angle": "C5-N6-C7", "value_degrees": 115.9}
{"angle": "N6-C7-N8", "value_degrees": 126.9}
{"angle": "C7-N8-C3", "value_degrees": 115.8}
{"angle": "C2-N9-B10", "value_degrees": 120.0}
{"angle": "C2-N9-C13", "value_degrees": 117.1}
{"angle": "B10-N9-C13", "value_degrees": 122.9}

### O=C(c1ccnnc1)[C@@H]1CNCC[C@@H]2CCCC[C@@H]2C1

{"bond": "O1=C2", "length_angstrom": 1.213}
{"bond": "C2-C3", "length_angstrom": 1.506}
{"bond": "C3:C4", "length_angstrom": 1.381}
{"bond": "C4:C5", "length_angstrom": 1.390}
{"bond": "C5:N6", "length_angstrom": 1.333}
{"bond": "N6:N7", "length_angstrom": 1.331}
{"bond": "N7:C8", "length_angstrom": 1.332}
{"bond": "C2-C9", "length_angstrom": 1.512}
{"bond": "C9-C10", "length_angstrom": 1.539}
{"bond": "C10-N11", "length_angstrom": 1.459}
{"bond": "N11-C12", "length_angstrom": 1.459}
{"bond": "C12-C13", "length_angstrom": 1.527}
{"bond": "C13-C14", "length_angstrom": 1.537}
{"bond": "C14-C15", "length_angstrom": 1.531}
{"bond": "C15-C16", "length_angstrom": 1.524}
{"bond": "C16-C17", "length_angstrom": 1.523}
{"bond": "C17-C18", "length_angstrom": 1.524}
{"bond": "C18-C19", "length_angstrom": 1.529}
{"bond": "C19-C20", "length_angstrom": 1.531}
{"bond": "C8:C3", "length_angstrom": 1.397}
{"bond": "C20-C9", "length_angstrom": 1.547}
{"bond": "C19-C14", "length_angstrom": 1.536}
{"bond": "C4-H21", "length_angstrom": 1.080}
{"bond": "C5-H22", "length_angstrom": 1.081}
{"bond": "C8-H23", "length_angstrom": 1.081}
{"bond": "C9-H24", "length_angstrom": 1.094}
{"bond": "C10-H25", "length_angstrom": 1.096}
{"bond": "C10-H26", "length_angstrom": 1.089}
{"bond": "N11-H27", "length_angstrom": 1.008}
{"bond": "C12-H28", "length_angstrom": 1.099}
{"bond": "C12-H29", "length_angstrom": 1.092}
{"bond": "C13-H30", "length_angstrom": 1.092}
{"bond": "C13-H31", "length_angstrom": 1.091}
{"bond": "C14-H32", "length_angstrom": 1.091}
{"bond": "C15-H33", "length_angstrom": 1.093}
{"bond": "C15-H34", "length_angstrom": 1.095}
{"bond": "C16-H35", "length_angstrom": 1.094}
{"bond": "C16-H36", "length_angstrom": 1.091}
{"bond": "C17-H37", "length_angstrom": 1.091}
{"bond": "C17-H38", "length_angstrom": 1.094}
{"bond": "C18-H39", "length_angstrom": 1.093}
{"bond": "C18-H40", "length_angstrom": 1.096}
{"bond": "C19-H41", "length_angstrom": 1.098}
{"bond": "C20-H42", "length_angstrom": 1.093}
{"bond": "C20-H43", "length_angstrom": 1.094}

{"angle": "O1-C2-C3", "value_degrees": 118.9}
{"angle": "O1-C2-C9", "value_degrees": 122.7}
{"angle": "C3-C2-C9", "value_degrees": 118.4}
{"angle": "C2-C3-C4", "value_degrees": 119.6}
{"angle": "C2-C3-C8", "value_degrees": 124.2}
{"angle": "C4-C3-C8", "value_degrees": 116.3}
{"angle": "C3-C4-C5", "value_degrees": 117.3}
{"angle": "C4-C5-N6", "value_degrees": 123.8}
{"angle": "C5-N6-N7", "value_degrees": 119.3}
{"angle": "N6-N7-C8", "value_degrees": 119.4}
{"angle": "N7-C8-C3", "value_degrees": 124.0}
{"angle": "C2-C9-C10", "value_degrees": 109.9}
{"angle": "C2-C9-C20", "value_degrees": 106.9}
{"angle": "C10-C9-C20", "value_degrees": 115.3}

### O=C(c1ccnnc1)[C@@H]1CNCC[C@@H]2CCCC[C@H]2C1

{"bond": "O1=C2", "length_angstrom": 1.213}
{"bond": "C2-C3", "length_angstrom": 1.504}
{"bond": "C3:C4", "length_angstrom": 1.380}
{"bond": "C4:C5", "length_angstrom": 1.395}
{"bond": "C5:N6", "length_angstrom": 1.328}
{"bond": "N6:N7", "length_angstrom": 1.336}
{"bond": "N7:C8", "length_angstrom": 1.328}
{"bond": "C2-C9", "length_angstrom": 1.515}
{"bond": "C9-C10", "length_angstrom": 1.541}
{"bond": "C10-N11", "length_angstrom": 1.454}
{"bond": "N11-C12", "length_angstrom": 1.466}
{"bond": "C12-C13", "length_angstrom": 1.533}
{"bond": "C13-C14", "length_angstrom": 1.528}
{"bond": "C14-C15", "length_angstrom": 1.532}
{"bond": "C15-C16", "length_angstrom": 1.522}
{"bond": "C16-C17", "length_angstrom": 1.521}
{"bond": "C17-C18", "length_angstrom": 1.522}
{"bond": "C18-C19", "length_angstrom": 1.532}
{"bond": "C19-C20", "length_angstrom": 1.534}
{"bond": "C8:C3", "length_angstrom": 1.400}
{"bond": "C20-C9", "length_angstrom": 1.535}
{"bond": "C19-C14", "length_angstrom": 1.535}
{"bond": "C4-H21", "length_angstrom": 1.081}
{"bond": "C5-H22", "length_angstrom": 1.081}
{"bond": "C8-H23", "length_angstrom": 1.080}
{"bond": "C9-H24", "length_angstrom": 1.091}
{"bond": "C10-H25", "length_angstrom": 1.100}
{"bond": "C10-H26", "length_angstrom": 1.091}
{"bond": "N11-H27", "length_angstrom": 1.008}
{"bond": "C12-H28", "length_angstrom": 1.091}
{"bond": "C12-H29", "length_angstrom": 1.093}
{"bond": "C13-H30", "length_angstrom": 1.095}
{"bond": "C13-H31", "length_angstrom": 1.093}
{"bond": "C14-H32", "length_angstrom": 1.095}
{"bond": "C15-H33", "length_angstrom": 1.096}
{"bond": "C15-H34", "length_angstrom": 1.092}
{"bond": "C16-H35", "length_angstrom": 1.094}
{"bond": "C16-H36", "length_angstrom": 1.091}
{"bond": "C17-H37", "length_angstrom": 1.094}
{"bond": "C17-H38", "length_angstrom": 1.091}
{"bond": "C18-H39", "length_angstrom": 1.096}
{"bond": "C18-H40", "length_angstrom": 1.092}
{"bond": "C19-H41", "length_angstrom": 1.098}
{"bond": "C20-H42", "length_angstrom": 1.089}
{"bond": "C20-H43", "length_angstrom": 1.091}

{"angle": "O1-C2-C3", "value_degrees": 119.1}
{"angle": "O1-C2-C9", "value_degrees": 122.5}
{"angle": "C3-C2-C9", "value_degrees": 118.4}
{"angle": "C2-C3-C4", "value_degrees": 125.0}
{"angle": "C2-C3-C8", "value_degrees": 118.8}
{"angle": "C4-C3-C8", "value_degrees": 116.2}
{"angle": "C3-C4-C5", "value_degrees": 117.1}
{"angle": "C4-C5-N6", "value_degrees": 123.9}
{"angle": "C5-N6-N7", "value_degrees": 119.3}
{"angle": "N6-N7-C8", "value_degrees": 119.3}
{"angle": "N7-C8-C3", "value_degrees": 124.2}
{"angle": "C2-C9-C10", "value_degrees": 106.4}
{"angle": "C2-C9-C20", "value_degrees": 111.8}
{"angle": "C10-C9-C20", "value_degrees": 113.5}

### O=C(c1ccnnc1)[C@@H]1CNCC[C@H]2CCCC[C@@H]2C1

{"bond": "O1=C2", "length_angstrom": 1.215}
{"bond": "C2-C3", "length_angstrom": 1.505}
{"bond": "C3:C4", "length_angstrom": 1.381}
{"bond": "C4:C5", "length_angstrom": 1.390}
{"bond": "C5:N6", "length_angstrom": 1.333}
{"bond": "N6:N7", "length_angstrom": 1.331}
{"bond": "N7:C8", "length_angstrom": 1.332}
{"bond": "C2-C9", "length_angstrom": 1.510}
{"bond": "C9-C10", "length_angstrom": 1.531}
{"bond": "C10-N11", "length_angstrom": 1.462}
{"bond": "N11-C12", "length_angstrom": 1.461}
{"bond": "C12-C13", "length_angstrom": 1.522}
{"bond": "C13-C14", "length_angstrom": 1.529}
{"bond": "C14-C15", "length_angstrom": 1.528}
{"bond": "C15-C16", "length_angstrom": 1.525}
{"bond": "C16-C17", "length_angstrom": 1.524}
{"bond": "C17-C18", "length_angstrom": 1.525}
{"bond": "C18-C19", "length_angstrom": 1.529}
{"bond": "C19-C20", "length_angstrom": 1.538}
{"bond": "C8:C3", "length_angstrom": 1.397}
{"bond": "C20-C9", "length_angstrom": 1.542}
{"bond": "C19-C14", "length_angstrom": 1.537}
{"bond": "C4-H21", "length_angstrom": 1.080}
{"bond": "C5-H22", "length_angstrom": 1.081}
{"bond": "C8-H23", "length_angstrom": 1.081}
{"bond": "C9-H24", "length_angstrom": 1.094}
{"bond": "C10-H25", "length_angstrom": 1.092}
{"bond": "C10-H26", "length_angstrom": 1.091}
{"bond": "N11-H27", "length_angstrom": 1.008}
{"bond": "C12-H28", "length_angstrom": 1.100}
{"bond": "C12-H29", "length_angstrom": 1.091}
{"bond": "C13-H30", "length_angstrom": 1.092}
{"bond": "C13-H31", "length_angstrom": 1.093}
{"bond": "C14-H32", "length_angstrom": 1.099}
{"bond": "C15-H33", "length_angstrom": 1.095}
{"bond": "C15-H34", "length_angstrom": 1.093}
{"bond": "C16-H35", "length_angstrom": 1.094}
{"bond": "C16-H36", "length_angstrom": 1.091}
{"bond": "C17-H37", "length_angstrom": 1.094}
{"bond": "C17-H38", "length_angstrom": 1.091}
{"bond": "C18-H39", "length_angstrom": 1.093}
{"bond": "C18-H40", "length_angstrom": 1.096}
{"bond": "C19-H41", "length_angstrom": 1.092}
{"bond": "C20-H42", "length_angstrom": 1.094}
{"bond": "C20-H43", "length_angstrom": 1.094}

{"angle": "O1-C2-C3", "value_degrees": 118.9}
{"angle": "O1-C2-C9", "value_degrees": 122.1}
{"angle": "C3-C2-C9", "value_degrees": 119.0}
{"angle": "C2-C3-C4", "value_degrees": 119.5}
{"angle": "C2-C3-C8", "value_degrees": 124.3}
{"angle": "C4-C3-C8", "value_degrees": 116.2}
{"angle": "C3-C4-C5", "value_degrees": 117.3}
{"angle": "C4-C5-N6", "value_degrees": 123.8}
{"angle": "C5-N6-N7", "value_degrees": 119.3}
{"angle": "N6-N7-C8", "value_degrees": 119.4}
{"angle": "N7-C8-C3", "value_degrees": 124.0}
{"angle": "C2-C9-C10", "value_degrees": 110.0}
{"angle": "C2-C9-C20", "value_degrees": 107.9}
{"angle": "C10-C9-C20", "value_degrees": 115.6}

### O=C(c1ccnnc1)[C@@H]1CNCC[C@H]2CCCC[C@H]2C1

{"bond": "O1=C2", "length_angstrom": 1.215}
{"bond": "C2-C3", "length_angstrom": 1.504}
{"bond": "C3:C4", "length_angstrom": 1.381}
{"bond": "C4:C5", "length_angstrom": 1.390}
{"bond": "C5:N6", "length_angstrom": 1.333}
{"bond": "N6:N7", "length_angstrom": 1.331}
{"bond": "N7:C8", "length_angstrom": 1.332}
{"bond": "C2-C9", "length_angstrom": 1.512}
{"bond": "C9-C10", "length_angstrom": 1.538}
{"bond": "C10-N11", "length_angstrom": 1.460}
{"bond": "N11-C12", "length_angstrom": 1.461}
{"bond": "C12-C13", "length_angstrom": 1.526}
{"bond": "C13-C14", "length_angstrom": 1.541}
{"bond": "C14-C15", "length_angstrom": 1.534}
{"bond": "C15-C16", "length_angstrom": 1.523}
{"bond": "C16-C17", "length_angstrom": 1.523}
{"bond": "C17-C18", "length_angstrom": 1.523}
{"bond": "C18-C19", "length_angstrom": 1.531}
{"bond": "C19-C20", "length_angstrom": 1.527}
{"bond": "C8:C3", "length_angstrom": 1.397}
{"bond": "C20-C9", "length_angstrom": 1.540}
{"bond": "C19-C14", "length_angstrom": 1.540}
{"bond": "C4-H21", "length_angstrom": 1.080}
{"bond": "C5-H22", "length_angstrom": 1.081}
{"bond": "C8-H23", "length_angstrom": 1.081}
{"bond": "C9-H24", "length_angstrom": 1.093}
{"bond": "C10-H25", "length_angstrom": 1.090}
{"bond": "C10-H26", "length_angstrom": 1.091}
{"bond": "N11-H27", "length_angstrom": 1.008}
{"bond": "C12-H28", "length_angstrom": 1.091}
{"bond": "C12-H29", "length_angstrom": 1.101}
{"bond": "C13-H30", "length_angstrom": 1.092}
{"bond": "C13-H31", "length_angstrom": 1.093}
{"bond": "C14-H32", "length_angstrom": 1.092}
{"bond": "C15-H33", "length_angstrom": 1.095}
{"bond": "C15-H34", "length_angstrom": 1.092}
{"bond": "C16-H35", "length_angstrom": 1.094}
{"bond": "C16-H36", "length_angstrom": 1.091}
{"bond": "C17-H37", "length_angstrom": 1.091}
{"bond": "C17-H38", "length_angstrom": 1.094}
{"bond": "C18-H39", "length_angstrom": 1.093}
{"bond": "C18-H40", "length_angstrom": 1.095}
{"bond": "C19-H41", "length_angstrom": 1.099}
{"bond": "C20-H42", "length_angstrom": 1.093}
{"bond": "C20-H43", "length_angstrom": 1.091}

{"angle": "O1-C2-C3", "value_degrees": 118.5}
{"angle": "O1-C2-C9", "value_degrees": 122.8}
{"angle": "C3-C2-C9", "value_degrees": 118.6}
{"angle": "C2-C3-C4", "value_degrees": 119.3}
{"angle": "C2-C3-C8", "value_degrees": 124.4}
{"angle": "C4-C3-C8", "value_degrees": 116.2}
{"angle": "C3-C4-C5", "value_degrees": 117.3}
{"angle": "C4-C5-N6", "value_degrees": 123.7}
{"angle": "C5-N6-N7", "value_degrees": 119.3}
{"angle": "N6-N7-C8", "value_degrees": 119.4}
{"angle": "N7-C8-C3", "value_degrees": 124.0}
{"angle": "C2-C9-C10", "value_degrees": 111.1}
{"angle": "C2-C9-C20", "value_degrees": 109.3}
{"angle": "C10-C9-C20", "value_degrees": 115.1}